Computed deprotonation enthalpies (gas phase, 298.15 K, from a machine-learned potential, ±0.02 eV)

CSc1cc(S(N)(=O)=O)n[nH]1

| ion formed | atom | deprotonation enthalpy (eV) |
| --- | --- | --- |
| CSc1cc(S(N)(=O)=O)n[n-]1 | N | 14.220 |
| CSc1cc(S([NH-])(=O)=O)n[nH]1 | N | 14.867 |

C#CCCC(C=C)=NC

| ion formed | atom | deprotonation enthalpy (eV) |
| --- | --- | --- |
| [C-]#CCCC(C=C)=NC | C | 16.315 |

CC(CC#N)CC=O

| ion formed | atom | deprotonation enthalpy (eV) |
| --- | --- | --- |
| CC([CH-]C=O)CC#N | C | 15.241 |
| CC([CH-]C#N)CC=O | C | 15.977 |